Computed enthalpies of isomers (gas phase, 298.15 K, from a machine-learned potential, ±1.1 kJ/mol):

C10H13BrF2N2O2

isomer: ΔH relative to the lowest isomer listed (kJ/mol)
- C#CN1[C@@H](Br)NCC[C@@]1(CC)C(F)(F)C(=O)O: 0
- C#CN1[C@@H](Br)NCC[C@]1(CC)C(F)(F)C(=O)O: 0

C13H11NO

- Oc1cccc(/C=C/c2ccncc2)c1: 0
- Oc1cccc(/C=C\c2ccncc2)c1: 12